**Enthalpies of isomers (calculated, isolated molecules, 298.15 K)**

C7H11N3 (±1.9 kJ/mol)

{"isomer": "CN(C)c1ccc(N)nc1", "relative_enthalpy_kj_per_mol": 0.0}
{"isomer": "CN(C)c1cnccc1N", "relative_enthalpy_kj_per_mol": 2.9}
{"isomer": "CC(C)(C)c1nccnn1", "relative_enthalpy_kj_per_mol": 67.3}
{"isomer": "CNc1ccccc1NN", "relative_enthalpy_kj_per_mol": 71.9}
{"isomer": "Nc1cc(C2CCC2)n[nH]1", "relative_enthalpy_kj_per_mol": 84.6}

C14H17NO2 (±1.1 kJ/mol)

{"isomer": "C=C[C@@H](CC(C)=O)O/C=C\\c1ccc(N)cc1", "relative_enthalpy_kj_per_mol": 0.0}
{"isomer": "C=C[C@@H](CC(C)=O)O/C=C/c1ccc(N)cc1", "relative_enthalpy_kj_per_mol": 6.8}

C11H8N6 (±1.1 kJ/mol)

{"isomer": "C(=N\\c1ncccn1)/c1ccc2[nH]nnc2c1", "relative_enthalpy_kj_per_mol": 0.0}
{"isomer": "C(=N/c1ncccn1)/c1ccc2[nH]nnc2c1", "relative_enthalpy_kj_per_mol": 23.1}

C6H11NO (±0.8 kJ/mol)

{"isomer": "N/C=C\\OCC1CC1", "relative_enthalpy_kj_per_mol": 0.0}
{"isomer": "N/C=C/OCC1CC1", "relative_enthalpy_kj_per_mol": 12.3}

C18H20 (±1.2 kJ/mol)

{"isomer": "Cc1ccc([C@@H]2CC[C@H]2c2ccc(C)cc2)cc1", "relative_enthalpy_kj_per_mol": 0.0}
{"isomer": "Cc1ccc([C@H]2CC[C@H]2c2ccc(C)cc2)cc1", "relative_enthalpy_kj_per_mol": 6.7}

C7H12ClNO (±0.8 kJ/mol)

{"isomer": "C=CO[C@@H](/C=C/Cl)N(C)C", "relative_enthalpy_kj_per_mol": 0.0}
{"isomer": "C=CO[C@@H](/C=C\\Cl)N(C)C", "relative_enthalpy_kj_per_mol": 3.0}

C14H27N7O (±1.3 kJ/mol)

{"isomer": "CC(C)(C)[C@@]1(CNc2nnon2)CN[C@@H]2CN[C@@H](CN)[C@@H]2C1", "relative_enthalpy_kj_per_mol": 0.0}
{"isomer": "CC(C)(C)[C@@]1(CNc2nnon2)CN[C@@H]2CN[C@H](CN)[C@H]2C1", "relative_enthalpy_kj_per_mol": 7.4}
{"isomer": "CC(C)(C)[C@@]1(CNc2nnon2)CN[C@@H]2CN[C@@H](CN)[C@H]2C1", "relative_enthalpy_kj_per_mol": 11.0}
{"isomer": "CC(C)(C)[C@@]1(CNc2nnon2)CN[C@H]2CN[C@@H](CN)[C@@H]2C1", "relative_enthalpy_kj_per_mol": 24.4}

C2H3ClO (±0.6 kJ/mol)

{"isomer": "O/C=C\\Cl", "relative_enthalpy_kj_per_mol": 0.0}
{"isomer": "O/C=C/Cl", "relative_enthalpy_kj_per_mol": 18.4}